## Bond lengths and angles (calculated, isolated molecules, atoms numbered as in the SMILES, hydrogens last)

### C[C@H]1C[C@]2(CCO)CC[C@H](/C=N/O)C[C@@H]2CO1

bond: length (Å)
- C1-C2: 1.511
- C2-C3: 1.528
- C3-C4: 1.548
- C4-C5: 1.547
- C5-C6: 1.523
- C6-O7: 1.414
- C4-C8: 1.544
- C8-C9: 1.520
- C9-C10: 1.519
- C10-C11: 1.495
- C11=N12: 1.272
- N12-O13: 1.405
- C10-C14: 1.527
- C14-C15: 1.534
- C15-C16: 1.546
- C16-O17: 1.421
- O17-C2: 1.427
- C15-C4: 1.546

angle: value (degrees)
- C1-C2-C3: 112.3
- C1-C2-O17: 107.6
- C3-C2-O17: 109.8
- C2-C3-C4: 114.0
- C3-C4-C5: 111.9
- C3-C4-C8: 108.9
- C3-C4-C15: 110.3
- C5-C4-C8: 103.7
- C5-C4-C15: 112.0
- C8-C4-C15: 109.7
- C4-C5-C6: 122.7
- C5-C6-O7: 114.9
- C4-C8-C9: 115.8
- C8-C9-C10: 109.6

### C[C@H]1C[C@]2(CCO)CC[C@H](/C=N\O)C[C@@H]2CO1

bond: length (Å)
- C1-C2: 1.511
- C2-C3: 1.521
- C3-C4: 1.538
- C4-C5: 1.547
- C5-C6: 1.522
- C6-O7: 1.421
- C4-C8: 1.551
- C8-C9: 1.536
- C9-C10: 1.524
- C10-C11: 1.496
- C11=N12: 1.276
- N12-O13: 1.409
- C10-C14: 1.542
- C14-C15: 1.541
- C15-C16: 1.528
- C16-O17: 1.411
- O17-C2: 1.421
- C15-C4: 1.538

angle: value (degrees)
- C1-C2-C3: 112.1
- C1-C2-O17: 107.0
- C3-C2-O17: 110.2
- C2-C3-C4: 113.8
- C3-C4-C5: 108.9
- C3-C4-C8: 109.3
- C3-C4-C15: 107.9
- C5-C4-C8: 108.0
- C5-C4-C15: 111.7
- C8-C4-C15: 111.0
- C4-C5-C6: 118.7
- C5-C6-O7: 115.0
- C4-C8-C9: 115.1
- C8-C9-C10: 112.1

### C#CC[C@H]1CC[C@H](S(C)(=O)=O)C1=O

bond: length (Å)
- C1#C2: 1.205
- C2-C3: 1.462
- C3-C4: 1.526
- C4-C5: 1.526
- C5-C6: 1.535
- C6-C7: 1.534
- C7-S8: 1.785
- S8-C9: 1.761
- S8=O10: 1.436
- S8=O11: 1.433
- C7-C12: 1.533
- C12=O13: 1.205
- C12-C4: 1.518

angle: value (degrees)
- C1-C2-C3: 178.4
- C2-C3-C4: 112.3
- C3-C4-C5: 117.6
- C3-C4-C12: 112.5
- C5-C4-C12: 103.2
- C4-C5-C6: 104.0
- C5-C6-C7: 104.1
- C6-C7-S8: 110.1
- C6-C7-C12: 105.1
- S8-C7-C12: 111.6
- C7-S8-C9: 104.4
- C7-S8-O10: 106.8
- C7-S8-O11: 107.4
- C9-S8-O10: 108.7

### C#CC[C@H]1CC[C@@H](S(C)(=O)=O)C1=O

bond: length (Å)
- C1#C2: 1.205
- C2-C3: 1.460
- C3-C4: 1.526
- C4-C5: 1.528
- C5-C6: 1.536
- C6-C7: 1.533
- C7-S8: 1.795
- S8-C9: 1.762
- S8=O10: 1.437
- S8=O11: 1.433
- C7-C12: 1.531
- C12=O13: 1.206
- C12-C4: 1.518

angle: value (degrees)
- C1-C2-C3: 178.2
- C2-C3-C4: 111.6
- C3-C4-C5: 116.2
- C3-C4-C12: 111.7
- C5-C4-C12: 104.6
- C4-C5-C6: 104.5
- C5-C6-C7: 104.7
- C6-C7-S8: 109.9
- C6-C7-C12: 104.6
- S8-C7-C12: 108.9
- C7-S8-C9: 103.8
- C7-S8-O10: 107.2
- C7-S8-O11: 107.8
- C9-S8-O10: 108.6